**Computed tautomers (isolated molecules, 298.15 K, ±1.4 kJ/mol)**

{"tautomer_a": "CC=CC(C)=S", "tautomer_b": "C=CCC(C)=S", "delta_h_a_to_b_kj_per_mol": 27.6, "delta_g_a_to_b_kj_per_mol": 26.5}
{"tautomer_a": "C=CCC(=C)S", "tautomer_b": "C=CCC(C)=S", "delta_h_a_to_b_kj_per_mol": -7.9, "delta_g_a_to_b_kj_per_mol": -9.0}
{"tautomer_a": "C=CC=C(C)S", "tautomer_b": "C=CCC(C)=S", "delta_h_a_to_b_kj_per_mol": 16.6, "delta_g_a_to_b_kj_per_mol": 18.3}
{"tautomer_a": "C=C(S)C=CC", "tautomer_b": "C=CCC(C)=S", "delta_h_a_to_b_kj_per_mol": 11.5, "delta_g_a_to_b_kj_per_mol": 11.0}
{"tautomer_a": "C=CCC=C(S)C(=N)O", "tautomer_b": "C=CCCC(=S)C(N)=O", "delta_h_a_to_b_kj_per_mol": -50.1, "delta_g_a_to_b_kj_per_mol": -50.4}
{"tautomer_a": "C=CCCC(=S)C(=N)O", "tautomer_b": "C=CCCC(=S)C(N)=O", "delta_h_a_to_b_kj_per_mol": -46.3, "delta_g_a_to_b_kj_per_mol": -48.3}
{"tautomer_a": "C=CCC=C(S)C(N)=O", "tautomer_b": "C=CCCC(=S)C(N)=O", "delta_h_a_to_b_kj_per_mol": 1.5, "delta_g_a_to_b_kj_per_mol": 2.5}
{"tautomer_a": "C=CCCC(S)=CCO", "tautomer_b": "C=CCCC(=S)CCO", "delta_h_a_to_b_kj_per_mol": -11.7, "delta_g_a_to_b_kj_per_mol": -7.0}
{"tautomer_a": "C=CCC=C(S)CCO", "tautomer_b": "C=CCCC(=S)CCO", "delta_h_a_to_b_kj_per_mol": -6.3, "delta_g_a_to_b_kj_per_mol": -1.6}
{"tautomer_a": "C=CCC=CS", "tautomer_b": "C=CCCC=S", "delta_h_a_to_b_kj_per_mol": 6.2, "delta_g_a_to_b_kj_per_mol": 4.2}
{"tautomer_a": "CC#CC=C(S)OC", "tautomer_b": "CC#CCC(=S)OC", "delta_h_a_to_b_kj_per_mol": -31.0, "delta_g_a_to_b_kj_per_mol": -30.5}
{"tautomer_a": "CC#CC=C(O)S", "tautomer_b": "CC#CCC(O)=S", "delta_h_a_to_b_kj_per_mol": -21.7, "delta_g_a_to_b_kj_per_mol": -20.1}
{"tautomer_a": "CC#CCC(=O)S", "tautomer_b": "CC#CCC(O)=S", "delta_h_a_to_b_kj_per_mol": 24.0, "delta_g_a_to_b_kj_per_mol": 25.5}